**Bond dissociation enthalpies, computed (gas phase, 298.15 K, some bonds left out, machine-learned potential, ±0.03 eV)**

NC(=O)c1nc(Cc2cccc3nc(F)cnc23)cs1:

bond: radicals formed; bond dissociation enthalpy (eV)
C-H: NC(=O)c1nc([CH]c2cccc3nc(F)cnc23)cs1 + hydrogen atom ([H]); 3.541
C-C: NC(=O)c1n[c]cs1 + [CH2]c1cccc2nc(F)cnc12; 4.064
C-C: [CH2]c1csc(C(N)=O)n1 + Fc1cnc2[c]cccc2n1; 4.134
C-C: N[C]=O + Fc1cnc2c(Cc3cs[c]n3)cccc2n1; 4.461
C-N: amino radical ([NH2]) + O=[C]c1nc(Cc2cccc3nc(F)cnc23)cs1; 4.480
C-H: NC(=O)c1nc(Cc2cccc3nc(F)[c]nc23)cs1 + hydrogen atom ([H]); 4.645
C-H: NC(=O)c1nc(Cc2c[c]cc3nc(F)cnc23)cs1 + hydrogen atom ([H]); 4.901
C-H: NC(=O)c1nc(Cc2[c]ccc3nc(F)cnc23)cs1 + hydrogen atom ([H]); 4.920
C-H: NC(=O)c1nc(Cc2cc[c]c3nc(F)cnc23)cs1 + hydrogen atom ([H]); 5.000
N-H: [NH]C(=O)c1nc(Cc2cccc3nc(F)cnc23)cs1 + hydrogen atom ([H]); 5.029
C-H: NC(=O)c1nc(Cc2cccc3nc(F)cnc23)[c]s1 + hydrogen atom ([H]); 5.159
C-F: NC(=O)c1nc(Cc2cccc3n[c]cnc23)cs1 + fluorine atom ([F]); 5.405

NC(=O)c1nccnn1:

C-C: N[C]=O + [c]1nccnn1; 4.224
C-N: amino radical ([NH2]) + O=[C]c1nccnn1; 4.487
C-H: NC(=O)c1n[c]cnn1 + hydrogen atom ([H]); 4.581
C-H: NC(=O)c1nc[c]nn1 + hydrogen atom ([H]); 4.763
N-H: [NH]C(=O)c1nccnn1 + hydrogen atom ([H]); 5.040

NC(=O)c1ncncc1C(O)c1ccc2onnc2c1:

C-H: NC(=O)c1ncncc1[C](O)c1ccc2onnc2c1 + hydrogen atom ([H]); 3.297
C-C: NC(=O)c1ncncc1[CH]O + [c]1ccc2onnc2c1; 3.502
C-O: NC(=O)c1ncncc1[CH]c1ccc2onnc2c1 + hydroxyl radical ([OH]); 3.561
C-C: NC(=O)c1[c]cncn1 + O[CH]c1ccc2onnc2c1; 4.022
C-C: N[C]=O + OC(c1[c]ncnc1)c1ccc2onnc2c1; 4.333
C-H: NC(=O)c1ncn[c]c1C(O)c1ccc2onnc2c1 + hydrogen atom ([H]); 4.662
C-N: amino radical ([NH2]) + O=[C]c1ncncc1C(O)c1ccc2onnc2c1; 4.675
O-H: NC(=O)c1ncncc1C([O])c1ccc2onnc2c1 + hydrogen atom ([H]); 4.716
C-H: NC(=O)c1n[c]ncc1C(O)c1ccc2onnc2c1 + hydrogen atom ([H]); 4.757
C-H: NC(=O)c1ncncc1C(O)c1[c]cc2onnc2c1 + hydrogen atom ([H]); 4.886
C-H: NC(=O)c1ncncc1C(O)c1[c]c2nnoc2cc1 + hydrogen atom ([H]); 4.971
C-H: NC(=O)c1ncncc1C(O)c1c[c]c2onnc2c1 + hydrogen atom ([H]); 5.014
N-H: [NH]C(=O)c1ncncc1C(O)c1ccc2onnc2c1 + hydrogen atom ([H]); 5.118

NC(=O)c1ncsc1C(=O)Nc1ccccc1:

C-N: NC(=O)c1ncsc1[C]=O + [NH]c1ccccc1; 4.002
N-H: NC(=O)c1ncsc1C(=O)[N]c1ccccc1 + hydrogen atom ([H]); 4.627
C-N: amino radical ([NH2]) + O=[C]c1ncsc1C(=O)Nc1ccccc1; 4.688
C-C: N[C]=O + O=C(Nc1ccccc1)c1[c]ncs1; 4.759
C-H: NC(=O)c1n[c]sc1C(=O)Nc1ccccc1 + hydrogen atom ([H]); 4.854
C-H: NC(=O)c1ncsc1C(=O)Nc1c[c]ccc1 + hydrogen atom ([H]); 4.877
C-H: NC(=O)c1ncsc1C(=O)Nc1cc[c]cc1 + hydrogen atom ([H]); 4.911
C-C: NC(=O)c1[c]scn1 + O=[C]Nc1ccccc1; 4.911
C-H: NC(=O)c1ncsc1C(=O)Nc1[c]cccc1 + hydrogen atom ([H]); 4.942
C-N: [NH]C(=O)c1scnc1C(N)=O + phenyl radical ([c]1ccccc1); 5.029
N-H: [NH]C(=O)c1ncsc1C(=O)Nc1ccccc1 + hydrogen atom ([H]); 5.121

NC(=O)c1nncc(NC(=O)c2ncnc(C=O)n2)n1:

C-C: NC(=O)c1nncc(NC(=O)c2n[c]ncn2)n1 + formyl radical ([CH]=O); 3.887
C-H: NC(=O)c1nncc(NC(=O)c2ncnc([C]=O)n2)n1 + hydrogen atom ([H]); 3.932
C-N: [NH]c1cnnc(C(N)=O)n1 + O=[C]c1ncnc(C=O)n1; 4.122
C-C: NC(=O)c1nncc(N[C]=O)n1 + O=Cc1n[c]ncn1; 4.200
C-C: N[C]=O + O=Cc1ncnc(C(=O)Nc2cnn[c]n2)n1; 4.262
C-H: NC(=O)c1nncc(NC(=O)c2n[c]nc(C=O)n2)n1 + hydrogen atom ([H]); 4.750
C-H: NC(=O)c1nn[c]c(NC(=O)c2ncnc(C=O)n2)n1 + hydrogen atom ([H]); 4.795
N-H: NC(=O)c1nncc([N]C(=O)c2ncnc(C=O)n2)n1 + hydrogen atom ([H]); 4.806
C-N: NC(=O)c1n[c]cnn1 + [NH]C(=O)c1ncnc(C=O)n1; 4.996
N-H: [NH]C(=O)c1nncc(NC(=O)c2ncnc(C=O)n2)n1 + hydrogen atom ([H]); 5.040

NC(=O)c1nncc2cnc(C=O)nc12:

C-C: NC(=O)c1nncc2cn[c]nc12 + formyl radical ([CH]=O); 3.958
C-H: NC(=O)c1nncc2cnc([C]=O)nc12 + hydrogen atom ([H]); 3.960
C-C: N[C]=O + O=Cc1ncc2cnn[c]c2n1; 4.072
C-N: amino radical ([NH2]) + O=[C]c1nncc2cnc(C=O)nc12; 4.126
C-H: NC(=O)c1nncc2[c]nc(C=O)nc12 + hydrogen atom ([H]); 4.579
C-H: NC(=O)c1nn[c]c2cnc(C=O)nc12 + hydrogen atom ([H]); 4.702
N-H: [NH]C(=O)c1nncc2cnc(C=O)nc12 + hydrogen atom ([H]); 5.044